# Conformers, computed (gas phase, atoms numbered as in the SMILES, hydrogens last, ±0.1 kcal/mol)

## CSc1cccc(OCNC(C)=O)c1

conformer: shape | ΔE (kcal/mol)
- 1: C1-S2-C3-C4 -168°; C6-C7-O8-C9 -171°; C7-O8-C9-N10 71°; O8-C9-N10-C11 -121°; C9-N10-C11-C12 179° | 0.00
- 2: C1-S2-C3-C4 168°; C6-C7-O8-C9 169°; C7-O8-C9-N10 -70°; O8-C9-N10-C11 119°; C9-N10-C11-C12 -178° | 0.12
- 3: C1-S2-C3-C4 -179°; C6-C7-O8-C9 -2°; C7-O8-C9-N10 -180°; O8-C9-N10-C11 73°; C9-N10-C11-C12 16° | 3.74
- 4: C1-S2-C3-C4 1°; C6-C7-O8-C9 -175°; C7-O8-C9-N10 175°; O8-C9-N10-C11 -74°; C9-N10-C11-C12 -15° | 3.84
- 5: C1-S2-C3-C4 -1°; C6-C7-O8-C9 -178°; C7-O8-C9-N10 179°; O8-C9-N10-C11 74°; C9-N10-C11-C12 16° | 3.84

## Cc1cccc(OCC#N)c1

- 1: C5-C6-O7-C8 177°; C6-O7-C8-C9 73° | 0.00
- 2: C5-C6-O7-C8 3°; C6-O7-C8-C9 -73° | 0.00
- 3: C5-C6-O7-C8 1°; C6-O7-C8-C9 180° | 0.69
- 4: C5-C6-O7-C8 180°; C6-O7-C8-C9 -180° | 0.81